# Computed geometry and vibrations of C[Si](C)(C)/C=C/C(=O)OCc1ccncc1, C12H17NO2Si (isolated molecules, Å, at the energy minimum)

33
C12H17NO2Si
H -0.174 -3.000 2.008
H 1.084 5.073 -1.181
H -1.454 0.681 0.052
O 0.963 -1.021 1.521
C -0.745 -4.345 -1.030
H -1.010 4.154 2.407
H 2.219 3.975 -0.399
H 1.947 -3.272 0.693
H 0.728 4.433 2.317
C -0.045 -4.980 -2.047
C -1.747 3.422 -0.677
Si -0.111 3.418 0.219
H -2.002 4.435 -0.992
H -2.555 3.061 -0.039
H 1.311 3.440 -1.811
H -1.731 -3.451 1.269
C -0.081 -0.742 0.985
N 1.288 -5.028 -2.110
C 1.960 -4.421 -1.128
C 0.303 1.671 0.736
H -0.577 -5.478 -2.848
C -0.490 0.610 0.538
H -1.827 -4.344 -1.032
H -1.714 2.796 -1.569
O -1.050 -1.641 0.717
C 1.251 4.033 -0.898
C -0.036 -3.715 -0.012
H 1.246 1.460 1.238
H -0.382 5.524 1.489
C 1.353 -3.757 -0.068
C -0.203 4.480 1.751
C -0.759 -3.001 1.092
H 3.039 -4.470 -1.192

Frequencies (harmonic, cm-1): 12, 23, 24, 58, 74, 94, 115, 150, 165, 168, 171, 175, 190, 197, 212, 255, 284, 298, 336, 378, 384, 455, 511, 608, 627, 671, 678, 679, 700, 704, 708, 737, 760, 775, 790, 815, 861, 866, 869, 877, 886, 893, 924, 984, 1005, 1008, 1009, 1028, 1035, 1093, 1110, 1189, 1238, 1248, 1254, 1259, 1289, 1289, 1297, 1306, 1336, 1374, 1408, 1446, 1458, 1460, 1461, 1470, 1470, 1478, 1497, 1532, 1614, 1650, 1656, 1778, 3029, 3030, 3030, 3090, 3111, 3112, 3114, 3115, 3116, 3117, 3118, 3152, 3173, 3176, 3183, 3193, 3211
Zero-point energy: 700 kJ/mol
Entropy at 298.15 K (vibrations below 60 cm^-1 counted as 60): 581.1 J/(mol K)
Rotational constants (GHz): 1.046, 0.166, 0.163